Calculated enthalpies of isomers (gas phase, 298.15 K, ±0.01 eV)

C11H16:

isomer	ΔH relative to the lowest isomer listed (eV)
C#C[C@]12CCCC[C@@H]1CCC2	0.011
C#C[C@]12CCCC[C@H]1CCC2	0.000

C14H12N2O2:

isomer	ΔH relative to the lowest isomer listed (eV)
O=[N+]([O-])c1ccc(/C=N\Cc2ccccc2)cc1	0.234
O=[N+]([O-])c1ccc(/C=N/Cc2ccccc2)cc1	0.000

C7H10N2O3:

isomer	ΔH relative to the lowest isomer listed (eV)
COC(=O)C/C(=N/CC#N)OC	0.162
COC(=O)C/C(=N\CC#N)OC	0.000

C6H11F2NO2S:

isomer	ΔH relative to the lowest isomer listed (eV)
ON[C@H]1CCSC[C@H]1C(O)(F)F	0.049
ON[C@H]1CCSC[C@@H]1C(O)(F)F	0.000